# Calculated proton affinities (gas phase, 298.15 K, ±0.5 kcal/mol)

## COC(CF)(CF)OC

ion formed	atom	proton affinity (kcal/mol)
COC(CF)(CF)[OH+]C	O	192.8

## COC(CF)(Cc1ccc(C)cc1)OC

ion formed	atom	proton affinity (kcal/mol)
COC(CF)(Cc1ccc(C)cc1)[OH+]C	O	202.1

## COC(CN(C)C)OC

ion formed	atom	proton affinity (kcal/mol)
COC(C[NH+](C)C)OC	N	236.3

## COC(CNC(C)=O)(OC)P(C)C

ion formed	atom	proton affinity (kcal/mol)
COC(CNC(C)=O)(OC)[PH+](C)C	P	234.5
COC(CNC(C)=[OH+])(OC)P(C)C	O	223.0

## COC(CNC(C)=O)OC

ion formed	atom	proton affinity (kcal/mol)
COC(CNC(C)=[OH+])OC	O	221.9

## COC(CO)(CC(N)=O)OC

ion formed	atom	proton affinity (kcal/mol)
COC(CO)(CC(N)=[OH+])OC	O	222.5